# Electron affinities of radicals (computed, isolated molecules, 298.15 K, ±2 kJ/mol)

radical	anion	electron affinity (kJ/mol)
[O]c1nc(C(F)(F)F)co1	[O-]c1nc(C(F)(F)F)co1	307.4